Conformers, computed (isolated molecules, atoms numbered as in the SMILES, hydrogens last, from a machine-learned potential, ±0.4 kJ/mol)

**CC[C@@H]1SC[C@@H]2CC[C@H]3SCCC[C@@]213**

conformer	shape	relative energy (kJ/mol)
1	C1-C2-C3-S4 -67°; C8 on C9 equatorial; C3 on C14 axial; C6 on C14 equatorial	0.0
2	C1-C2-C3-S4 -56°	6.7
3	C1-C2-C3-S4 36°; C8 on C9 equatorial; C3 on C14 axial; C6 on C14 equatorial	17.3
4	C1-C2-C3-S4 57°	19.5

**CC[C@@H]1SC[C@H]2CC[C@@H]3SCCC[C@@]213**

conformer	shape	relative energy (kJ/mol)
1	C1-C2-C3-S4 59°; C8 on C9 axial; C3 on C14 axial; C6 on C14 equatorial	0.0
2	C1-C2-C3-S4 -66°	6.2
3	C1-C2-C3-S4 -60°	6.7
4	C1-C2-C3-S4 -64°	7.8
5	C1-C2-C3-S4 -172°	8.9

**CC[C@@H]1SCC[C@@H]2[C@@H]([C@H](C)c3ccccc3)SCN[C@@]12O**

conformer	shape	relative energy (kJ/mol)
1	C1-C2-C3-S4 -68°; C7-C8-C9-C10 -169°; C8-C9-C11-C12 82°; N19-C20-O21-H46 47°	0.0
2	C1-C2-C3-S4 -136°; C7-C8-C9-C10 174°; C8-C9-C11-C12 -126°; N19-C20-O21-H46 149°	1.9
3	C1-C2-C3-S4 -67°; C7-C8-C9-C10 47°; C8-C9-C11-C12 123°; N19-C20-O21-H46 48°	3.7
4	C1-C2-C3-S4 -168°; C7-C8-C9-C10 179°; C8-C9-C11-C12 65°; N19-C20-O21-H46 48°	9.8
5	C1-C2-C3-S4 63°; C7-C8-C9-C10 -84°; C8-C9-C11-C12 -121°; N19-C20-O21-H46 149°	14.2

**CC[C@@H]1SCC[C@@H]2[C@H]([C@@H](C)c3ccccc3)SCN[C@@]12O**

conformer	shape	relative energy (kJ/mol)
1	C1-C2-C3-S4 -58°; C7-C8-C9-C10 142°; C8-C9-C11-C12 -79°; N19-C20-O21-H46 155°; C2 on C3 equatorial; C8 on C7 equatorial; N19 on C20 equatorial; O21 on C20 axial; C6 on C7 equatorial; C9 on C8 axial; O21 on C20 axial; C3 on C20 equatorial	0.0
2	C1-C2-C3-S4 -59°; C7-C8-C9-C10 159°; C8-C9-C11-C12 109°; N19-C20-O21-H46 -78°; C2 on C3 equatorial; C8 on C7 equatorial; N19 on C20 equatorial; O21 on C20 axial; C6 on C7 equatorial; C9 on C8 axial; O21 on C20 axial; C3 on C20 equatorial	3.6
3	C1-C2-C3-S4 -132°; C7-C8-C9-C10 53°; C8-C9-C11-C12 118°; N19-C20-O21-H46 156°; C2 on C3 equatorial; C8 on C7 equatorial; N19 on C20 equatorial; O21 on C20 axial; C6 on C7 equatorial; C9 on C8 axial; O21 on C20 axial; C3 on C20 equatorial	4.3
4	C1-C2-C3-S4 64°; C7-C8-C9-C10 -69°; C8-C9-C11-C12 -116°; N19-C20-O21-H46 154°; C2 on C3 equatorial; C8 on C7 equatorial; N19 on C20 equatorial; O21 on C20 axial; C6 on C7 equatorial; C9 on C8 axial; O21 on C20 axial; C3 on C20 equatorial	11.1
5	C1-C2-C3-S4 -67°; C7-C8-C9-C10 62°; C8-C9-C11-C12 119°; N19-C20-O21-H46 -75°	11.6

**CC[C@@H]1SCC[C@@H]2[C@H]([C@H](C)c3ccccc3)SCN[C@]12O**

conformer	shape	relative energy (kJ/mol)
1	C1-C2-C3-S4 -71°; C7-C8-C9-C10 173°; C8-C9-C11-C12 -121°; N19-C20-O21-H46 169°; C2 on C3 equatorial; C8 on C7 equatorial; N19 on C20 axial; O21 on C20 equatorial; C6 on C7 axial; C9 on C8 equatorial; O21 on C20 axial; C3 on C20 equatorial	0.0
2	C1-C2-C3-S4 -68°; C7-C8-C9-C10 -98°; C8-C9-C11-C12 63°; N19-C20-O21-H46 -44°; C2 on C3 equatorial; C8 on C7 equatorial; N19 on C20 axial; O21 on C20 equatorial; C6 on C7 axial; C9 on C8 equatorial; O21 on C20 axial; C3 on C20 equatorial	6.5
3	C1-C2-C3-S4 -63°; C7-C8-C9-C10 70°; C8-C9-C11-C12 107°; N19-C20-O21-H46 -45°; C2 on C3 equatorial; C8 on C7 equatorial; N19 on C20 axial; O21 on C20 equatorial; C6 on C7 axial; C9 on C8 equatorial; O21 on C20 axial; C3 on C20 equatorial	9.5
4	C1-C2-C3-S4 -60°; C7-C8-C9-C10 169°; C8-C9-C11-C12 59°; N19-C20-O21-H46 -40°	11.5
5	C1-C2-C3-S4 51°; C7-C8-C9-C10 -100°; C8-C9-C11-C12 -132°; N19-C20-O21-H46 -45°; C2 on C3 equatorial; C8 on C7 equatorial; N19 on C20 axial; O21 on C20 equatorial; C6 on C7 axial; C9 on C8 equatorial; O21 on C20 axial; C3 on C20 equatorial	14.0

**CC[C@@H]1SCCC[C@@H]2SCCCC[C@@H]12**

conformer	shape	relative energy (kJ/mol)
1	C1-C2-C3-S4 -62°	0.0
2	C1-C2-C3-S4 70°	0.1
3	C1-C2-C3-S4 -163°	3.8
4	C1-C2-C3-S4 -74°	9.0
5	C1-C2-C3-S4 70°	11.2